Geometry, calculated (gas phase, Å, at the energy minimum):

O=[N+]([O-])[C@H]1C[C@@H](C(F)(F)F)CO1, C5H6F3NO3:

Rotational constants (GHz): 1.604, 0.705, 0.647

18
O=[N+]([O-])[C@H]1C[C@@H](C(F)(F)F)CO1 C5H6F3NO3
O -0.125 -2.311 -1.216
N -1.099 -1.691 -0.839
O -2.085 -2.154 -0.289
C -1.133 -0.169 -1.052
C -1.030 0.523 0.303
C 0.461 0.892 0.396
C 1.144 0.222 1.558
F 2.459 0.472 1.554
F 0.657 0.656 2.726
F 0.989 -1.106 1.532
C 1.051 0.447 -0.953
O -0.075 0.251 -1.813
H -2.066 -0.008 -1.582
H -1.373 -0.115 1.113
H -1.647 1.416 0.292
H 0.588 1.962 0.543
H 1.603 -0.487 -0.859
H 1.680 1.201 -1.414

CO[C@]1(C#N)CCCC[C@H]2COCCC[C@H]21, C13H21NO2:

Rotational constants (GHz): 0.700, 0.491, 0.381

37
CO[C@]1(C#N)CCCC[C@H]2COCCC[C@H]21 C13H21NO2
C 2.200 -2.158 -0.108
O 1.589 -1.368 -1.116
C 0.197 -1.154 -0.976
C -0.485 -2.479 -0.950
N -1.002 -3.513 -0.914
C -0.262 -0.409 -2.239
C 0.732 0.612 -2.794
C 1.395 1.554 -1.786
C 0.549 1.901 -0.565
C 0.604 0.865 0.562
C 0.125 1.562 1.843
O -0.249 0.692 2.893
C -1.646 0.453 2.952
C -2.147 -0.552 1.928
C -1.698 -0.266 0.497
C -0.176 -0.435 0.341
H 3.222 -2.319 -0.437
H 2.212 -1.648 0.856
H 1.700 -3.123 -0.002
H -1.216 0.068 -2.013
H -0.462 -1.142 -3.020
H 1.511 0.083 -3.341
H 0.182 1.201 -3.531
H 1.664 2.474 -2.308
H 2.328 1.110 -1.438
H 0.915 2.843 -0.147
H -0.491 2.089 -0.853
H 1.654 0.592 0.697
H -0.717 2.221 1.601
H 0.931 2.192 2.221
H -1.846 0.089 3.959
H -2.175 1.406 2.828
H -1.804 -1.552 2.202
H -3.239 -0.565 1.983
H -2.223 -0.957 -0.164
H -2.004 0.740 0.194
H 0.133 -1.109 1.143

OCCc1ccc(Cl)c2n[nH]nc12, C8H8ClN3O:

Rotational constants (GHz): 1.430, 0.473, 0.364

21
OCCc1ccc(Cl)c2n[nH]nc12 C8H8ClN3O
O 0.476 3.077 0.213
C -0.257 2.335 1.163
C 0.425 1.028 1.585
C 0.101 -0.168 0.735
C -0.383 -1.336 1.271
C -0.692 -2.493 0.498
C -0.525 -2.507 -0.858
Cl -0.892 -3.886 -1.815
C -0.035 -1.328 -1.461
N 0.218 -1.048 -2.753
N 0.643 0.196 -2.688
N 0.705 0.778 -1.506
C 0.268 -0.191 -0.675
H 0.620 2.516 -0.559
H -0.344 2.981 2.035
H -1.271 2.124 0.805
H 0.136 0.791 2.610
H 1.502 1.210 1.587
H -0.538 -1.393 2.340
H -1.068 -3.376 0.993
H 0.913 0.690 -3.521

CC(=O)C[C@H](C)n1cnnc1/C=N\c1ccnc2ccoc12, C15H15N5O2:

Rotational constants (GHz): 0.469, 0.275, 0.231

37
CC(=O)C[C@H](C)n1cnnc1/C=N\c1ccnc2ccoc12 C15H15N5O2
C -0.742 2.241 -2.249
C -0.542 0.790 -1.909
O 0.134 0.047 -2.588
C -1.227 0.308 -0.645
C -0.985 -1.169 -0.365
C -1.752 -2.084 -1.307
N -1.340 -1.472 1.025
C -2.580 -1.397 1.581
N -2.589 -1.868 2.802
N -1.311 -2.296 3.071
C -0.582 -2.041 2.008
C 0.861 -2.339 1.970
N 1.816 -1.561 1.641
C 1.583 -0.210 1.356
C 0.933 0.668 2.225
C 0.832 2.029 1.911
N 1.320 2.602 0.810
C 1.965 1.763 -0.014
C 2.629 2.006 -1.266
C 3.087 0.801 -1.670
O 2.788 -0.204 -0.787
C 2.109 0.392 0.221
H -1.801 2.432 -2.430
H -0.434 2.863 -1.408
H -0.166 2.495 -3.134
H -2.297 0.518 -0.731
H -0.860 0.918 0.184
H 0.080 -1.372 -0.467
H -1.555 -3.127 -1.069
H -2.826 -1.910 -1.226
H -1.440 -1.892 -2.330
H -3.438 -1.009 1.061
H 1.130 -3.335 2.306
H 0.516 0.296 3.150
H 0.318 2.687 2.600
H 2.739 2.944 -1.780
H 3.628 0.487 -2.544